Calculated positions (Å) and forces (eV/Å, ±0.009), one bond to hydrogen stretched or pressed. Atoms in the order of the SMILES, hydrogens last

molecule,bond,relaxed length (Å),length (Å),"force on H, away from its neighbour (eV/Å)",energy above the relaxed shape (eV)
C=C(C)C/C(C#CC)=N\O,C4–H16,1.09,1.00,3.79,0.15
CC(=O)N/C=C\[C@@H](F)C=O,C7–H17,1.09,0.96,6.27,0.36
CCCOC(=O)OCc1ccc(C)cc1,C13–H27,1.08,1.19,-2.65,0.16

## C=C(C)C/C(C#CC)=N\O

atom,x (Å),y (Å),z (Å),Fx (eV/Å),Fy (eV/Å),Fz (eV/Å)
C1,2.24,-0.65,0.63,0.02,0.02,0.01
C2,1.60,-0.07,-0.38,-0.01,0.01,0.07
C3,1.94,1.29,-0.90,-0.01,-0.02,0.01
C4,0.45,-0.78,-1.07,-0.66,0.19,3.49
C5,-0.85,-0.05,-0.84,0.00,0.01,0.09
C6,-1.49,-0.21,0.42,0.00,0.02,-0.04
C7,-1.96,-0.40,1.52,-0.02,-0.02,0.05
C8,-2.54,-0.62,2.84,0.00,0.02,-0.03
N9,-1.43,0.74,-1.68,-0.02,-0.01,0.01
O10,-0.71,0.84,-2.87,0.03,-0.01,0.00
H11,3.06,-0.14,1.13,0.00,0.00,0.00
H12,1.97,-1.63,0.99,0.00,-0.01,0.01
H13,2.76,1.73,-0.34,0.01,0.00,0.01
H14,2.22,1.24,-1.96,0.01,0.00,-0.02
H15,1.08,1.95,-0.84,-0.01,0.00,0.01
H16,0.62,-0.83,-2.05,0.65,-0.20,-3.73
H17,0.35,-1.79,-0.67,0.00,0.01,0.05
H18,-3.15,-1.52,2.85,0.00,0.00,0.00
H19,-1.76,-0.73,3.59,0.01,0.00,0.02
H20,-3.17,0.22,3.12,0.01,-0.01,0.00
H21,-1.26,1.42,-3.39,0.01,-0.01,0.01

## CC(=O)N/C=C\[C@@H](F)C=O

atom,x (Å),y (Å),z (Å),Fx (eV/Å),Fy (eV/Å),Fz (eV/Å)
C1,1.76,-2.11,-1.15,-0.01,0.02,0.01
C2,0.29,-1.86,-0.92,0.03,0.02,-0.01
O3,-0.56,-2.68,-1.16,-0.01,0.00,0.00
N4,0.00,-0.62,-0.40,0.00,-0.06,-0.01
C5,-1.29,-0.30,0.01,-0.03,0.07,0.02
C6,-1.67,0.91,0.44,-0.07,-0.08,0.06
C7,-0.78,2.11,0.47,-2.66,-0.99,5.28
F8,-1.53,3.23,0.77,-0.07,0.10,0.06
C9,0.27,1.94,1.54,-0.09,0.00,0.14
O10,1.30,1.33,1.35,0.04,-0.02,-0.04
H11,2.20,-2.48,-0.23,0.00,0.00,0.00
H12,2.29,-1.20,-1.43,0.00,0.00,0.00
H13,1.88,-2.86,-1.92,0.00,-0.01,-0.01
H14,0.76,-0.01,-0.13,0.02,-0.01,0.01
H15,-1.98,-1.13,-0.06,0.00,-0.01,-0.01
H16,-2.69,1.06,0.78,0.01,-0.01,0.01
H17,-0.34,2.25,-0.37,2.83,0.96,-5.51
H18,0.03,2.39,2.52,0.01,0.01,0.02

## CCCOC(=O)OCc1ccc(C)cc1

atom,x (Å),y (Å),z (Å),Fx (eV/Å),Fy (eV/Å),Fz (eV/Å)
C1,-1.23,-0.32,3.50,0.01,0.02,0.01
C2,-0.23,-1.44,3.21,-0.02,0.02,0.02
C3,-0.88,-2.63,2.54,-0.01,-0.03,-0.01
O4,-1.51,-2.26,1.30,-0.01,0.00,0.01
C5,-0.69,-2.16,0.26,0.02,-0.01,0.01
O6,0.49,-2.39,0.26,0.00,0.01,-0.01
O7,-1.41,-1.76,-0.79,0.01,0.00,-0.01
C8,-0.64,-1.50,-1.99,0.02,-0.01,0.01
C9,-0.02,-0.14,-1.96,0.00,0.00,0.00
C10,1.32,0.03,-1.62,0.00,0.00,0.00
C11,1.88,1.30,-1.59,0.00,0.03,0.00
C12,1.12,2.43,-1.88,-0.07,0.04,-0.05
C13,1.72,3.81,-1.81,-1.22,1.53,-1.28
C14,-0.22,2.25,-2.21,-0.02,0.02,0.01
C15,-0.79,0.98,-2.25,0.01,-0.01,-0.01
H16,-1.68,0.05,2.59,0.00,0.00,0.00
H17,-2.03,-0.67,4.15,0.01,0.00,0.00
H18,-0.73,0.52,4.00,-0.01,-0.01,-0.01
H19,0.58,-1.07,2.57,0.01,0.00,-0.01
H20,0.22,-1.79,4.13,0.00,0.00,-0.01
H21,-0.15,-3.41,2.34,-0.01,0.01,0.00
H22,-1.69,-3.02,3.14,0.01,0.01,-0.01
H23,-1.37,-1.58,-2.79,-0.01,0.00,-0.01
H24,0.12,-2.28,-2.10,-0.01,0.01,0.00
H25,1.92,-0.84,-1.38,0.00,0.00,0.00
H26,2.93,1.42,-1.33,0.02,0.00,0.00
H27,1.09,4.59,-2.46,1.40,-1.72,1.45
H28,1.74,4.17,-0.78,-0.06,0.07,-0.06
H29,2.75,3.80,-2.17,-0.06,0.06,-0.05
H30,-0.83,3.12,-2.44,0.01,-0.01,0.00
H31,-1.83,0.86,-2.51,-0.01,0.00,0.00